**Computed bond dissociation enthalpy by substituent (gas phase, 298.15 K, ±2 kJ/mol)**

substituent	molecule	product	bond dissociation enthalpy (kJ/mol)
dimethylamino	CN(C)C1C=CC1	CN(C)C1[C]=CC1 + [H]	464
2-hydroxyethyl	OCCC1C=CC1	OCCC1[C]=CC1 + [H]	464
dihydroxyboryl	OB(O)C1C=CC1	OB(O)C1[C]=CC1 + [H]	464
hydroxymethyl	OCC1C=CC1	OCC1[C]=CC1 + [H]	464
trimethylsilyl	C[Si](C)(C)C1C=CC1	C[Si](C)(C)C1[C]=CC1 + [H]	464
tert-butyl	CC(C)(C)C1C=CC1	CC(C)(C)C1[C]=CC1 + [H]	464
cyclopropyl	C1=CC(C2CC2)C1	[C]1=CCC1C1CC1 + [H]	465
isopropyl	CC(C)C1C=CC1	CC(C)C1[C]=CC1 + [H]	465
ethyl	CCC1C=CC1	CCC1[C]=CC1 + [H]	465
methyl	CC1C=CC1	CC1[C]=CC1 + [H]	465
dimethylphosphino	CP(C)C1C=CC1	CP(C)C1[C]=CC1 + [H]	466
4-aminophenyl	Nc1ccc(C2C=CC2)cc1	Nc1ccc(C2[C]=CC2)cc1 + [H]	466
methoxymethyl	COCC1C=CC1	COCC1[C]=CC1 + [H]	466
4-methoxyphenyl	COc1ccc(C2C=CC2)cc1	COc1ccc(C2[C]=CC2)cc1 + [H]	466
benzyl	C1=CC(Cc2ccccc2)C1	[C]1=CCC1Cc1ccccc1 + [H]	466
4-methylphenyl	Cc1ccc(C2C=CC2)cc1	Cc1ccc(C2[C]=CC2)cc1 + [H]	467
H	C1=CCC1	[C]1=CCC1 + [H]	467
vinyl	C=CC1C=CC1	C=CC1[C]=CC1 + [H]	467
carboxymethyl	O=C(O)CC1C=CC1	O=C(O)CC1[C]=CC1 + [H]	467
silyl	[SiH3]C1C=CC1	[SiH3]C1[C]=CC1 + [H]	467
phenyl	C1=CC(c2ccccc2)C1	[C]1=CCC1c1ccccc1 + [H]	467
acetyl	CC(=O)C1C=CC1	CC(=O)C1[C]=CC1 + [H]	467
4-chlorophenyl	Clc1ccc(C2C=CC2)cc1	Clc1ccc(C2[C]=CC2)cc1 + [H]	467
methoxy	COC1C=CC1	COC1[C]=CC1 + [H]	467
fluoromethyl	FCC1C=CC1	FCC1[C]=CC1 + [H]	468
2-thienyl	C1=CC(c2cccs2)C1	[C]1=CCC1c1cccs1 + [H]	468
4-(trifluoromethyl)phenyl	FC(F)(F)c1ccc(C2C=CC2)cc1	FC(F)(F)c1ccc(C2[C]=CC2)cc1 + [H]	468
4-cyanophenyl	N#Cc1ccc(C2C=CC2)cc1	N#Cc1ccc(C2[C]=CC2)cc1 + [H]	468
methylthio	CSC1C=CC1	CSC1[C]=CC1 + [H]	469
cyanomethyl	N#CCC1C=CC1	N#CCC1[C]=CC1 + [H]	469
methoxycarbonyl	COC(=O)C1C=CC1	COC(=O)C1[C]=CC1 + [H]	471
phenoxy	C1=CC(Oc2ccccc2)C1	[C]1=CCC1Oc1ccccc1 + [H]	471
carboxy	O=C(O)C1C=CC1	O=C(O)C1[C]=CC1 + [H]	471
mercapto	SC1C=CC1	SC1[C]=CC1 + [H]	472
acetoxy	CC(=O)OC1C=CC1	CC(=O)OC1[C]=CC1 + [H]	473
methylsulfonyl	CS(=O)(=O)C1C=CC1	CS(=O)(=O)C1[C]=CC1 + [H]	473
fluoro	FC1C=CC1	FC1[C]=CC1 + [H]	474
cyano	N#CC1C=CC1	N#CC1[C]=CC1 + [H]	475
bromo	BrC1C=CC1	BrC1[C]=CC1 + [H]	476
nitro	O=[N+]([O-])C1C=CC1	O=[N+]([O-])C1[C]=CC1 + [H]	477